Reaction enthalpies from bond strengths, computed (gas phase, 298.15 K, bond dissociation enthalpies in kcal/mol, machine-learned potential, ±0.7 kcal/mol):

CC(=O)OCC(=O)C=CCCc1ccccc1 + Br (hydrogen bromide) → CC(=O)Br + O=C(C=CCCc1ccccc1)CO
Broken: C-O in CC(=O)OCC(=O)C=CCCc1ccccc1 99.5, Br-H in Br (hydrogen bromide) 87.2
Formed: C-Br in CC(=O)Br 69.3, O-H in O=C(C=CCCc1ccccc1)CO 108.6
ΔH = 186.7 - 177.9 = 8.8 kcal/mol